Geometry and vibrations (calculated, gas phase, Å, at the energy minimum)

**CS[C@@H]1C(=O)NC(=O)[C@@H]1N, C5H8N2O2S**

18
CS[C@@H]1C(=O)NC(=O)[C@@H]1N C5H8N2O2S
S 1.519 -0.432 -0.414
C -1.411 1.243 -0.712
H 0.276 -0.380 1.649
O -1.798 2.135 -1.420
N 0.619 2.343 0.330
N -1.831 -0.075 -0.755
H 0.985 -2.782 -0.247
C 1.826 -2.152 0.024
H 0.187 3.239 0.143
C -0.410 1.343 0.444
H 1.231 2.146 -0.451
H -2.561 -0.406 -1.365
H 2.031 -2.238 1.089
H 2.709 -2.448 -0.537
C -1.091 -0.922 0.054
O -1.320 -2.092 0.230
C 0.061 -0.107 0.619
H -1.021 1.587 1.318

Vibrational wavenumbers, cm⁻¹: 54, 66, 148, 165, 177, 201, 217, 259, 268, 384, 443, 548, 588, 629, 654, 696, 734, 748, 781, 855, 909, 916, 987, 998, 1029, 1153, 1181, 1213, 1254, 1268, 1320, 1353, 1364, 1368, 1423, 1471, 1493, 1670, 1800, 1845, 3031, 3052, 3112, 3146, 3162, 3501, 3584, 3620
Zero-point energy: 87.0 kcal/mol
Entropy at 298.15 K (vibrations below 60 cm^-1 counted as 60): 420.2 J/(mol K)
Rotational constants (GHz): 1.713, 1.027, 0.741

**COCNC(=O)Cc1ccccc1, C10H13NO2**

26
COCNC(=O)Cc1ccccc1 C10H13NO2
C -2.922 1.734 -1.444
H -3.666 1.038 -1.838
H 1.228 -2.453 1.264
H 1.789 0.965 -1.244
C -2.633 0.357 0.433
H 3.831 0.711 2.512
N -1.310 -0.133 0.147
C 3.154 0.287 1.783
O -1.914 -1.425 -1.618
C 2.003 0.428 -0.328
C 1.398 -0.809 -0.103
H -3.200 2.753 -1.692
C -1.050 -0.981 -0.884
H 3.335 1.934 0.419
O -2.859 1.660 -0.031
H 0.431 -2.460 -1.078
H -1.957 1.502 -1.899
H -0.534 0.233 0.670
H -3.335 -0.348 -0.015
C 2.875 0.974 0.607
C 2.562 -0.950 2.016
H -2.770 0.400 1.509
H 0.662 -1.064 -2.103
C 0.412 -1.370 -1.087
C 1.690 -1.491 1.079
H 2.778 -1.492 2.925

Vibrational wavenumbers, cm⁻¹: 9, 29, 61, 73, 90, 129, 205, 221, 291, 323, 361, 393, 410, 469, 492, 574, 612, 622, 629, 666, 713, 772, 843, 863, 889, 935, 936, 950, 991, 1009, 1020, 1051, 1091, 1101, 1118, 1172, 1174, 1184, 1200, 1203, 1231, 1234, 1273, 1328, 1332, 1352, 1363, 1429, 1466, 1480, 1488, 1497, 1498, 1515, 1534, 1556, 1632, 1655, 1747, 3020, 3065, 3065, 3085, 3113, 3137, 3149, 3172, 3174, 3190, 3199, 3210, 3628
Zero-point energy: 136.8 kcal/mol
Entropy at 298.15 K (vibrations below 60 cm^-1 counted as 60): 471.9 J/(mol K)
Rotational constants (GHz): 1.433, 0.442, 0.401

**C=C[C@@H](CCO)C[C@@H](C=C)c1cccs1, C13H18OS**

33
C=C[C@@H](CCO)C[C@@H](C=C)c1cccs1 C13H18OS
H 0.608 -1.314 1.033
C -2.055 1.444 -2.205
H 3.761 2.876 2.965
H -0.885 -0.985 -1.463
H 1.421 -0.761 3.344
C 1.749 0.357 1.536
H 0.033 1.212 -0.550
O -1.320 0.876 -3.281
H -1.893 0.261 -3.743
H 0.945 0.157 -2.269
H 2.904 1.019 4.610
S 2.612 1.787 1.109
H -2.933 1.977 -2.578
C -2.486 0.412 -1.176
H -1.338 -3.225 -0.718
C 1.882 0.094 2.871
H -3.240 -0.242 -1.623
C 1.841 -0.842 -0.619
H 2.662 -1.487 -0.323
C -0.288 0.384 0.085
H -2.285 -3.487 0.849
C -1.845 -2.801 0.139
C 0.948 -0.409 0.518
C -1.921 -1.482 0.310
C 1.737 -0.481 -1.898
H -2.980 0.935 -0.350
H -2.432 -1.089 1.186
H -1.391 2.185 -1.764
C 2.679 1.055 3.555
C -1.350 -0.460 -0.628
C 3.137 2.033 2.722
H 2.459 -0.833 -2.621
H -0.737 0.833 0.976

Vibrational wavenumbers, cm⁻¹: 20, 27, 53, 66, 70, 84, 117, 138, 174, 198, 218, 265, 285, 307, 326, 342, 354, 370, 479, 514, 537, 553, 602, 609, 671, 690, 707, 733, 777, 807, 832, 841, 874, 906, 911, 924, 939, 957, 983, 998, 1025, 1028, 1032, 1058, 1076, 1092, 1098, 1111, 1139, 1165, 1179, 1207, 1227, 1249, 1266, 1296, 1319, 1326, 1329, 1341, 1366, 1382, 1387, 1398, 1402, 1423, 1459, 1465, 1481, 1483, 1495, 1525, 1574, 1688, 1691, 3009, 3024, 3026, 3030, 3051, 3075, 3086, 3111, 3120, 3141, 3142, 3153, 3202, 3221, 3231, 3238, 3253, 3837
Zero-point energy: 175.8 kcal/mol
Entropy at 298.15 K (vibrations below 60 cm^-1 counted as 60): 543.0 J/(mol K)
Rotational constants (GHz): 0.817, 0.307, 0.273

**C(=N\c1ncc[nH]1)/N1COCC[C@@H]2CCNC[C@@H]21, C12H19N5O**

37
C(=N\c1ncc[nH]1)/N1COCC[C@@H]2CCNC[C@@H]21 C12H19N5O
C 0.466 3.309 1.170
C 1.436 2.691 0.166
H 3.303 -0.773 2.673
H 2.152 0.762 -0.461
H 3.916 -0.434 1.052
H 2.418 3.162 0.249
C 0.149 0.590 0.278
N -2.845 -1.473 -3.175
N -0.865 2.709 1.137
C -2.112 -1.947 -2.135
O 2.256 -1.547 1.067
H 0.855 3.196 2.184
H 0.564 -2.582 1.417
H -3.323 -4.665 -3.203
H -4.101 -2.446 -4.631
C -0.811 1.259 1.268
H -2.904 -0.506 -3.433
C 3.012 -0.494 1.655
H 3.069 1.614 1.854
C -3.460 -2.550 -3.776
H -1.312 2.941 0.258
H -0.523 1.020 2.296
C 2.304 0.854 1.671
C 0.892 -1.546 1.392
C -3.058 -3.634 -3.051
C -0.662 -1.586 -0.445
H 0.733 -1.104 2.379
H -0.622 -2.664 -0.299
H 0.363 4.379 0.989
N -2.217 -3.255 -2.027
N -1.393 -1.051 -1.360
H -1.809 0.850 1.112
H 1.624 0.915 2.522
H 1.067 2.890 -0.845
H -0.226 0.799 -0.724
N 0.094 -0.860 0.410
C 1.569 1.177 0.366

Vibrational wavenumbers, cm⁻¹: 15, 25, 66, 94, 120, 133, 158, 200, 214, 260, 282, 304, 326, 347, 383, 391, 423, 456, 474, 529, 542, 576, 589, 612, 641, 663, 707, 750, 784, 812, 829, 835, 864, 865, 881, 929, 939, 967, 977, 987, 1010, 1016, 1027, 1047, 1053, 1071, 1084, 1091, 1134, 1136, 1156, 1167, 1184, 1195, 1201, 1225, 1252, 1270, 1276, 1290, 1308, 1324, 1341, 1347, 1362, 1368, 1381, 1385, 1390, 1403, 1408, 1412, 1423, 1433, 1466, 1482, 1490, 1495, 1500, 1502, 1505, 1518, 1525, 1529, 1584, 1671, 3012, 3018, 3027, 3032, 3035, 3039, 3042, 3068, 3074, 3078, 3093, 3098, 3102, 3114, 3123, 3256, 3289, 3509, 3682
Zero-point energy: 201.7 kcal/mol
Entropy at 298.15 K (vibrations below 60 cm^-1 counted as 60): 519.1 J/(mol K)
Rotational constants (GHz): 0.770, 0.228, 0.190

**C(=N\c1ncc[nH]1)/N1COCC[C@@H]2CCNC[C@H]21, C12H19N5O**

37
C(=N\c1ncc[nH]1)/N1COCC[C@@H]2CCNC[C@H]21 C12H19N5O
H 1.193 -4.382 4.532
N 0.457 -0.398 -0.858
H 1.728 -1.984 -0.467
H -3.170 1.915 -1.818
H -2.087 -0.293 -1.633
C -1.951 -0.099 -0.556
H -0.623 1.739 -2.112
C 0.928 -1.377 -0.048
C 2.179 -4.295 2.528
C 1.337 -3.969 3.552
C 0.848 2.598 -0.812
C 1.096 -0.164 -2.116
H 1.616 -1.075 -2.407
C -0.570 0.520 -0.359
C -0.488 1.887 -1.036
H -3.793 2.675 -0.346
H 0.344 0.067 -2.870
H -3.868 0.353 -0.045
N 0.456 -1.581 1.130
H -0.402 0.634 0.714
H -1.516 2.973 0.510
H 2.189 1.085 -0.053
H -1.638 3.705 -1.091
H -0.110 -2.384 3.560
H 2.971 2.308 -1.043
C 2.073 1.702 -0.947
C -2.986 2.059 -0.742
N -2.961 0.796 -0.017
H -1.988 -1.050 -0.027
N 0.609 -2.896 3.086
N 1.989 -3.457 1.452
H 0.919 3.426 -1.520
H 0.862 3.031 0.192
O 2.057 0.889 -2.109
C 1.037 -2.629 1.826
H 2.910 -5.084 2.501
C -1.650 2.755 -0.553

Vibrational wavenumbers, cm⁻¹: 20, 30, 39, 65, 113, 128, 162, 191, 247, 274, 307, 343, 348, 355, 368, 395, 398, 422, 458, 524, 536, 540, 576, 614, 642, 658, 710, 750, 793, 799, 826, 857, 865, 866, 909, 932, 948, 962, 980, 1007, 1012, 1017, 1034, 1050, 1076, 1091, 1097, 1113, 1134, 1150, 1157, 1164, 1186, 1194, 1198, 1234, 1243, 1267, 1277, 1292, 1304, 1309, 1327, 1335, 1348, 1372, 1381, 1382, 1397, 1400, 1407, 1414, 1429, 1437, 1456, 1480, 1485, 1491, 1500, 1501, 1512, 1516, 1524, 1537, 1583, 1674, 2922, 2934, 3015, 3023, 3033, 3036, 3053, 3059, 3075, 3084, 3087, 3101, 3104, 3112, 3116, 3257, 3289, 3547, 3679
Zero-point energy: 201.5 kcal/mol
Entropy at 298.15 K (vibrations below 60 cm^-1 counted as 60): 521.8 J/(mol K)
Rotational constants (GHz): 0.716, 0.244, 0.202

**C=C[SiH3], C2H6Si**

9
C=C[SiH3] C2H6Si
H 2.193 -0.738 -0.540
H -0.829 1.611 0.659
H -1.689 0.482 1.833
C -0.348 -0.440 0.471
H 0.940 1.182 -1.282
Si 0.855 -0.249 -0.927
H -0.551 -1.427 0.875
H 0.417 -1.022 -2.106
C -0.988 0.601 1.016

Vibrational wavenumbers, cm⁻¹: 143, 276, 424, 631, 721, 730, 948, 956, 976, 983, 1031, 1036, 1300, 1443, 1638, 2247, 2250, 2256, 3127, 3138, 3215
Zero-point energy: 42.1 kcal/mol
Entropy at 298.15 K (vibrations below 60 cm^-1 counted as 60): 285.9 J/(mol K)
Rotational constants (GHz): 34.291, 5.319, 4.858